Conformers (computed, gas phase, atoms numbered as in the SMILES, hydrogens last, machine-learned potential, ±0.4 kJ/mol)

CC(=S)[S@](C)=O:

| conformer | shape | ΔE (kJ/mol) |
| --- | --- | --- |
| 1 | C1-C2-S4-C5 114° | 0.0 |
| 2 | C1-C2-S4-C5 -82° | 11.8 |

C[C@]1(C(F)(F)F)CCCCN1:

| conformer | shape | ΔE (kJ/mol) |
| --- | --- | --- |
| 1 | C1-C2-C3-F4 62°; C1 on C2 equatorial; C3 on C2 axial | 0.0 |
| 2 | C1-C2-C3-F4 -63°; C1 on C2 equatorial; C3 on C2 axial | 7.6 |
| 3 | C1-C2-C3-F4 177° | 15.1 |
| 4 | C1-C2-C3-F4 174° | 16.8 |